Computed isomers (isolated molecules, 298.15 K):

**C13H9F4N3O3 (±0.3 kcal/mol)**

isomer	ΔH relative to the lowest isomer listed (kcal/mol)
COC(=O)c1nc2cnc(C(F)(F)C(F)F)cc2cc1/C=N\O	2.5
COC(=O)c1nc2cnc(C(F)(F)C(F)F)cc2cc1/C=N/O	0.0

**C11H21N3O5S2 (±0.9 kcal/mol)**

isomer	ΔH relative to the lowest isomer listed (kcal/mol)
CO/C(=N/[C@@H]1C[C@](NO)(OC)[C@H]1S(N)(=O)=O)[C@@H]1CCSC1	36.3
C=CN1C[C@@H](N)[C@H](S(=O)(=O)COCS)[C@]1(NC(C)=O)OC	0.0

**C10H12S (±0.2 kcal/mol)**

isomer	ΔH relative to the lowest isomer listed (kcal/mol)
CC#C/C=C/C=C/C=C/SC	0.1
CC#C/C=C/C=C\C=C\SC	1.5
CC#C/C=C/C=C\C=C/SC	1.5
CC#C/C=C/C=C/C=C\SC	0.0

**C13H16N2O2S2 (±0.8 kcal/mol)**

isomer	ΔH relative to the lowest isomer listed (kcal/mol)
COc1ccc(CSc2c(CCO)ccnc2S)[nH]1	13.4
CSc1ccc(S(N)(=O)=O)c2cc(CN)cc(C)c12	1.1
CCOCNc1ccc(SC)c2snc(C(C)=O)c12	0.0

**C10H7ClN2 (±0.2 kcal/mol)**

isomer	ΔH relative to the lowest isomer listed (kcal/mol)
N#Cc1ccc(/N=C/C=C\Cl)cc1	1.4
N#Cc1ccc(/N=C/C=C/Cl)cc1	0.0
N#Cc1ccc(/N=C\C=C/Cl)cc1	2.7
N#Cc1ccc(/N=C\C=C\Cl)cc1	2.3

**C5H12N2O (±0.18 kcal/mol)**

isomer	ΔH relative to the lowest isomer listed (kcal/mol)
CN(C)C/C(O)=C\N	4.6
CN(C)C/C(O)=C/N	0.0

**C8H9BrO (±0.2 kcal/mol)**

isomer	ΔH relative to the lowest isomer listed (kcal/mol)
C#CC[C@@H](C=C)O/C=C/Br	1.1
C#CC[C@@H](C=C)O/C=C\Br	0.0

**C12H19F2NO6S3 (±0.3 kcal/mol)**

isomer	ΔH relative to the lowest isomer listed (kcal/mol)
CCOC(=O)[C@@]1(F)C[C@@H](NS(=O)(=O)[C@H]2C[C@H]2S(C)(=O)=O)[C@@H](S)[C@H]1F	0.6
CCOC(=O)[C@@]1(F)C[C@H](NS(=O)(=O)[C@@H]2C[C@@H]2S(C)(=O)=O)[C@H](S)[C@H]1F	2.1
CCOC(=O)[C@@]1(F)C[C@H](NS(=O)(=O)[C@@H]2C[C@@H]2S(C)(=O)=O)[C@@H](S)[C@@H]1F	0.4
CCOC(=O)[C@@]1(F)C[C@@H](NS(=O)(=O)[C@H]2C[C@H]2S(C)(=O)=O)[C@H](S)[C@@H]1F	0.0